# Bonds broken and formed (calculated, isolated molecules, 298.15 K, bond dissociation enthalpies in kJ/mol, machine-learned potential, ±3 kJ/mol)

NC(=O)c1cc(-c2ccccc2)on1 + ClCl (chlorine) → NC(=O)Cl + Clc1cc(-c2ccccc2)on1; broken C-C in NC(=O)c1cc(-c2ccccc2)on1 446.1, Cl-Cl in ClCl (chlorine) 242.0; formed C-Cl in NC(=O)Cl 353.2, C-Cl in Clc1cc(-c2ccccc2)on1 411.0; ΔH 688.1 - 764.2 = -76.1 kJ/mol